Calculated enthalpies of isomers of C5H5N3O (gas phase, 298.15 K, from a machine-learned potential, ±0.8 kJ/mol)

| isomer | enthalpy above the lowest of these (kJ/mol) |
| --- | --- |
| O/N=C\c1cnccn1 | 8 |
| O/N=C/c1cnccn1 | 0 |